## Bond strengths, calculated (gas phase, 298.15 K, ±2 kJ/mol)

### CSCC#CCC(=O)O

| bond | radicals formed | bond dissociation enthalpy (kJ/mol) |
| --- | --- | --- |
| C-S | C[S] + [CH2]C#CCC(=O)O | 260.0 |
| C-S | [CH3] + O=C(O)CC#CC[S] | 318.3 |
| C-C | [CH2]C#CCSC + O=[C]O | 333.4 |
| C-H | CS[CH]C#CCC(=O)O + [H] | 344.5 |
| C-H | CSCC#C[CH]C(=O)O + [H] | 354.0 |
| C-H | [CH2]SCC#CCC(=O)O + [H] | 399.3 |
| C-O | CSCC#CC[C]=O + [OH] | 457.0 |
| O-H | CSCC#CCC([O])=O + [H] | 459.1 |
| C-C | [CH2]SC + [C]#CCC(=O)O | 492.9 |
| C-C | [C]#CCSC + [CH2]C(=O)O | 499.5 |

### NCC1CC1C=O

| bond | radicals formed | bond dissociation enthalpy (kJ/mol) |
| --- | --- | --- |
| C-N | [NH2] + [CH2]C1CC1C=O | 345.3 |
| C-H | NCC1CC1[C]=O + [H] | 374.5 |
| C-H | N[CH]C1CC1C=O + [H] | 375.2 |
| C-C | [CH2]N + O=CC1[CH]C1 | 386.6 |
| C-C | NCC1[CH]C1 + [CH]=O | 398.8 |
| N-H | [NH]CC1CC1C=O + [H] | 420.1 |
| C-H | NCC1C[C]1C=O + [H] | 431.9 |
| C-H | NC[C]1CC1C=O + [H] | 446.2 |
| C-H | NCC1[CH]C1C=O + [H] | 458.6 |

### CC(=O)c1ccc(O)nn1

| bond | radicals formed | bond dissociation enthalpy (kJ/mol) |
| --- | --- | --- |
| C-C | [CH3] + O=[C]c1ccc(O)nn1 | 374.1 |
| C-H | [CH2]C(=O)c1ccc(O)nn1 + [H] | 400.5 |
| C-C | C[C]=O + Oc1cc[c]nn1 | 404.5 |
| O-H | CC(=O)c1ccc([O])nn1 + [H] | 422.4 |
| C-H | CC(=O)c1c[c]c(O)nn1 + [H] | 474.1 |
| C-H | CC(=O)c1[c]cc(O)nn1 + [H] | 478.2 |
| C-O | CC(=O)c1cc[c]nn1 + [OH] | 488.5 |

### C=CCOc1ccc(O)c(F)c1

| bond | radicals formed | bond dissociation enthalpy (kJ/mol) |
| --- | --- | --- |
| C-O | [CH2]C=C + [O]c1ccc(O)c(F)c1 | 198.5 |
| C-H | C=C[CH]Oc1ccc(O)c(F)c1 + [H] | 342.0 |
| O-H | C=CCOc1ccc([O])c(F)c1 + [H] | 352.6 |
| C-C | [CH]=C + [CH2]Oc1ccc(O)c(F)c1 | 409.1 |
| C-O | C=CC[O] + Oc1cc[c]cc1F | 424.5 |
| C-H | C=[C]COc1ccc(O)c(F)c1 + [H] | 456.2 |
| C-H | [CH]=CCOc1ccc(O)c(F)c1 + [H] | 466.8 |
| C-O | C=CCOc1cc[c]c(F)c1 + [OH] | 470.5 |
| C-H | C=CCOc1[c]cc(O)c(F)c1 + [H] | 474.3 |
| C-H | C=CCOc1c[c]c(O)c(F)c1 + [H] | 480.7 |
| C-H | C=CCOc1[c]c(F)c(O)cc1 + [H] | 482.8 |
| C-F | C=CCOc1c[c]c(O)cc1 + [F] | 528.2 |

### CSc1cncc2c1C(NC(C)=O)C2

| bond | radicals formed | bond dissociation enthalpy (kJ/mol) |
| --- | --- | --- |
| C-S | [CH3] + CC(=O)NC1Cc2cncc([S])c21 | 285.4 |
| C-H | CSc1cncc2c1[C](NC(C)=O)C2 + [H] | 359.4 |
| C-S | C[S] + CC(=O)NC1Cc2cnc[c]c21 | 368.1 |
| C-C | CSc1cncc2c1C(N[C]=O)C2 + [CH3] | 371.7 |
| C-N | CSc1cncc2c1[CH]C2 + CC([NH])=O | 373.6 |
| C-H | CSc1cncc2c1C(NC(C)=O)[CH]2 + [H] | 389.2 |
| C-H | [CH2]Sc1cncc2c1C(NC(C)=O)C2 + [H] | 394.0 |
| C-N | CSc1cncc2c1C([NH])C2 + C[C]=O | 403.0 |
| C-H | [CH2]C(=O)NC1Cc2cncc(SC)c21 + [H] | 411.5 |
| C-H | CSc1[c]ncc2c1C(NC(C)=O)C2 + [H] | 442.0 |
| N-H | CSc1cncc2c1C([N]C(C)=O)C2 + [H] | 445.5 |
| C-H | CSc1cn[c]c2c1C(NC(C)=O)C2 + [H] | 448.3 |

### CS(=O)C1CCC1=O

| bond | radicals formed | bond dissociation enthalpy (kJ/mol) |
| --- | --- | --- |
| C-S | C[S]=O + O=C1[CH]CC1 | 204.0 |
| C-S | [CH3] + O=[S]C1CCC1=O | 233.2 |
| C-H | CS(=O)[C]1CCC1=O + [H] | 390.6 |
| C-H | CS(=O)C1C[CH]C1=O + [H] | 394.6 |
| C-H | CS(=O)C1[CH]CC1=O + [H] | 421.3 |
| C-H | [CH2]S(=O)C1CCC1=O + [H] | 427.2 |